Bond dissociation enthalpies (computed, gas phase, 298.15 K, ±0.02 eV)

**C=CCOCC=Cc1ccc([N+](=O)[O-])cc1**

bond: radicals formed | bond dissociation enthalpy (eV)
- C-O: C=CC[O] + [CH2]C=Cc1ccc([N+](=O)[O-])cc1 | 2.871
- C-O: [CH2]C=C + [O]CC=Cc1ccc([N+](=O)[O-])cc1 | 3.076
- C-N: C=CCOCC=Cc1cc[c]cc1 + O=[N+][O-] | 3.246
- C-H: C=CCO[CH]C=Cc1ccc([N+](=O)[O-])cc1 + [H] | 3.254
- C-H: C=C[CH]OCC=Cc1ccc([N+](=O)[O-])cc1 + [H] | 3.495
- C-C: [CH]=C + [CH2]OCC=Cc1ccc([N+](=O)[O-])cc1 | 4.221
- C-C: [CH2]OCC=C + [CH]=Cc1ccc([N+](=O)[O-])cc1 | 4.251
- C-H: C=CCOCC=[C]c1ccc([N+](=O)[O-])cc1 + [H] | 4.446
- C-H: C=[C]COCC=Cc1ccc([N+](=O)[O-])cc1 + [H] | 4.742
- C-H: C=CCOC[C]=Cc1ccc([N+](=O)[O-])cc1 + [H] | 4.761
- C-H: [CH]=CCOCC=Cc1ccc([N+](=O)[O-])cc1 + [H] | 4.821
- C-H: C=CCOCC=Cc1[c]cc([N+](=O)[O-])cc1 + [H] | 4.879
- C-H: C=CCOCC=Cc1c[c]c([N+](=O)[O-])cc1 + [H] | 5.000
- C-C: [CH]=CCOCC=C + O=[N+]([O-])c1cc[c]cc1 | 5.119

**C=CCOCC=Cc1ccccc1**

- C-O: C=CC[O] + [CH2]C=Cc1ccccc1 | 2.883
- C-O: [CH2]C=C + [O]CC=Cc1ccccc1 | 3.072
- C-H: C=CCO[CH]C=Cc1ccccc1 + [H] | 3.308
- C-H: C=C[CH]OCC=Cc1ccccc1 + [H] | 3.487
- C-C: [CH]=C + [CH2]OCC=Cc1ccccc1 | 4.198
- C-C: [CH2]OCC=C + [CH]=Cc1ccccc1 | 4.233
- C-H: C=CCOCC=[C]c1ccccc1 + [H] | 4.478
- C-H: C=CCOC[C]=Cc1ccccc1 + [H] | 4.743
- C-H: C=[C]COCC=Cc1ccccc1 + [H] | 4.747
- C-H: [CH]=CCOCC=Cc1ccccc1 + [H] | 4.813
- C-H: C=CCOCC=Cc1[c]cccc1 + [H] | 4.860
- C-H: C=CCOCC=Cc1c[c]ccc1 + [H] | 4.883
- C-H: C=CCOCC=Cc1cc[c]cc1 + [H] | 4.918
- C-C: [CH]=CCOCC=C + [c]1ccccc1 | 5.064

**C=CCOCC=Cc1cccs1**

- C-O: C=CC[O] + [CH2]C=Cc1cccs1 | 2.813
- C-O: [CH2]C=C + [O]CC=Cc1cccs1 | 3.047
- C-H: C=CCO[CH]C=Cc1cccs1 + [H] | 3.239
- C-H: C=C[CH]OCC=Cc1cccs1 + [H] | 3.477
- C-C: [CH]=C + [CH2]OCC=Cc1cccs1 | 4.195
- C-C: [CH2]OCC=C + [CH]=Cc1cccs1 | 4.259
- C-H: C=CCOCC=[C]c1cccs1 + [H] | 4.405
- C-H: C=[C]COCC=Cc1cccs1 + [H] | 4.723
- C-H: C=CCOC[C]=Cc1cccs1 + [H] | 4.776
- C-H: [CH]=CCOCC=Cc1cccs1 + [H] | 4.819
- C-H: C=CCOCC=Cc1c[c]cs1 + [H] | 5.002
- C-H: C=CCOCC=Cc1[c]ccs1 + [H] | 5.015
- C-H: C=CCOCC=Cc1cc[c]s1 + [H] | 5.093
- C-C: [CH]=CCOCC=C + [c]1cccs1 | 5.327